Conformers (computed, gas phase, atoms numbered as in the SMILES, hydrogens last, from a machine-learned potential, ±0.1 kcal/mol)

C[C@H]1CCNCCC[C@H]1C(C)(C)CNC(=O)[C@]12CCC[C@@H]1NC2:

conformer: shape | relative energy (kcal/mol)
1: C8-C9-C10-C11 -173°; C9-C10-C13-N14 -179°; C10-C13-N14-C15 100°; C13-N14-C15-O16 -4°; N14-C15-C17-C18 156°; hydrogen bond N14-H···N22 1.99 Å | 0.00
2: C8-C9-C10-C11 59°; C9-C10-C13-N14 178°; C10-C13-N14-C15 -100°; C13-N14-C15-O16 -1°; N14-C15-C17-C18 161°; hydrogen bond N14-H···N22 1.98 Å | 0.46
3: C8-C9-C10-C11 -52°; C9-C10-C13-N14 -76°; C10-C13-N14-C15 -98°; C13-N14-C15-O16 2°; N14-C15-C17-C18 159°; hydrogen bond N14-H···N22 1.97 Å | 1.53
4: C8-C9-C10-C11 -38°; C9-C10-C13-N14 -70°; C10-C13-N14-C15 -102°; C13-N14-C15-O16 0°; N14-C15-C17-C18 156°; hydrogen bond N14-H···N22 1.97 Å | 1.61
5: C8-C9-C10-C11 -47°; C9-C10-C13-N14 -179°; C10-C13-N14-C15 99°; C13-N14-C15-O16 -5°; N14-C15-C17-C18 154°; hydrogen bond N14-H···N22 1.99 Å | 2.40

C[C@H]1CCNCCC[C@@H]1C(C)(C)CNC(=O)[C@]12CCC[C@H]1NC2:

1: C8-C9-C10-C11 -52°; C9-C10-C13-N14 -178°; C10-C13-N14-C15 -102°; C13-N14-C15-O16 -1°; N14-C15-C17-C18 75° | 0.00
2: C8-C9-C10-C11 68°; C9-C10-C13-N14 79°; C10-C13-N14-C15 -155°; C13-N14-C15-O16 3°; N14-C15-C17-C18 -98° | 1.35
3: C8-C9-C10-C11 62°; C9-C10-C13-N14 179°; C10-C13-N14-C15 -100°; C13-N14-C15-O16 -2°; N14-C15-C17-C18 -103° | 1.43
4: C8-C9-C10-C11 -64°; C9-C10-C13-N14 56°; C10-C13-N14-C15 -111°; C13-N14-C15-O16 -7°; N14-C15-C17-C18 59° | 1.50
5: C8-C9-C10-C11 -62°; C9-C10-C13-N14 61°; C10-C13-N14-C15 -106°; C13-N14-C15-O16 -5°; N14-C15-C17-C18 -77° | 1.54

Nc1cc([N+](=O)[O-])cc(NC(=O)[C@H](Cl)Oc2cc(Cl)sn2)c1O:

1: H24-N1-C2-C3 164°; C3-C4-N5-O6 -180°; C8-C9-N10-C11 -145°; C9-N10-C11-O12 -5°; N10-C11-C13-Cl14 97°; hydrogen bond O23-H···O12 1.66 Å | 0.00
2: H24-N1-C2-C3 -28°; C3-C4-N5-O6 -179°; C8-C9-N10-C11 145°; C9-N10-C11-O12 7°; N10-C11-C13-Cl14 102°; hydrogen bond O23-H···O12 1.65 Å | 0.26
3: H24-N1-C2-C3 -164°; C3-C4-N5-O6 0°; C8-C9-N10-C11 -141°; C9-N10-C11-O12 -10°; N10-C11-C13-Cl14 -11°; hydrogen bond O23-H···O12 1.66 Å | 0.65
4: H24-N1-C2-C3 -164°; C3-C4-N5-O6 0°; C8-C9-N10-C11 144°; C9-N10-C11-O12 6°; N10-C11-C13-Cl14 91°; hydrogen bond O23-H···O12 1.66 Å | 1.07
5: H24-N1-C2-C3 -28°; C3-C4-N5-O6 1°; C8-C9-N10-C11 144°; C9-N10-C11-O12 7°; N10-C11-C13-Cl14 92°; hydrogen bond O23-H···O12 1.66 Å | 1.08

C=CN[C@H](C(=O)O)[S@@](C)=O:

1: C1-C2-N3-C4 -18°; C2-N3-C4-C5 -149°; N3-C4-C5-O6 10°; C4-C5-O7-H16 13°; N3-C4-S8-C9 68°; hydrogen bond N3-H···O6 2.14 Å; hydrogen bond O7-H···O10 1.69 Å | 0.00
2: C1-C2-N3-C4 154°; C2-N3-C4-C5 -148°; N3-C4-C5-O6 11°; C4-C5-O7-H16 13°; N3-C4-S8-C9 68°; hydrogen bond N3-H···O6 2.15 Å; hydrogen bond O7-H···O10 1.70 Å | 2.09
3: C1-C2-N3-C4 20°; C2-N3-C4-C5 -86°; N3-C4-C5-O6 167°; C4-C5-O7-H16 4°; N3-C4-S8-C9 -151°; hydrogen bond N3-H···O10 2.12 Å | 4.44
4: C1-C2-N3-C4 24°; C2-N3-C4-C5 -116°; N3-C4-C5-O6 179°; C4-C5-O7-H16 0°; N3-C4-S8-C9 -85°; hydrogen bond N3-H···O10 1.98 Å | 5.57
5: C1-C2-N3-C4 -15°; C2-N3-C4-C5 -148°; N3-C4-C5-O6 -13°; C4-C5-O7-H16 177°; N3-C4-S8-C9 76° | 5.77

CC(C)[C@H]1CC(=O)N(C=O)C1:

1: C1-C2-C4-C5 -177°; C6-N8-C9-O10 177° | 0.00
2: C1-C2-C4-C5 -61°; C6-N8-C9-O10 179° | 0.90
3: C1-C2-C4-C5 -56°; C6-N8-C9-O10 177° | 1.49
4: C1-C2-C4-C5 -60°; C6-N8-C9-O10 177° | 1.60
5: C1-C2-C4-C5 -174°; C6-N8-C9-O10 -178° | 1.79

COC[C@H](N)CCc1ccccc1:

1: C1-O2-C3-C4 178°; O2-C3-C4-N5 -61°; C3-C4-N5-H20 52°; C3-C4-C6-C7 -179°; C4-C6-C7-C8 60° | 0.00
2: C1-O2-C3-C4 175°; O2-C3-C4-N5 -62°; C3-C4-N5-H20 52°; C3-C4-C6-C7 -180°; C4-C6-C7-C8 176° | 0.18
3: C1-O2-C3-C4 -75°; O2-C3-C4-N5 -54°; C3-C4-N5-H20 -68°; C3-C4-C6-C7 -175°; C4-C6-C7-C8 62° | 0.67
4: C1-O2-C3-C4 175°; O2-C3-C4-N5 -66°; C3-C4-N5-H20 53°; C3-C4-C6-C7 56°; C4-C6-C7-C8 172° | 0.85
5: C1-O2-C3-C4 -176°; O2-C3-C4-N5 69°; C3-C4-N5-H20 -177°; C3-C4-C6-C7 -56°; C4-C6-C7-C8 -174° | 0.98